Isomers, calculated (isolated molecules, 298.15 K):

C17H18ClN2OP (±0.3 kcal/mol):

isomer: relative enthalpy (kcal/mol)
C[P@](CCl)c1ccc(C/N=C\c2cccc(/C=N/O)c2)cc1: 4.9
C[P@](CCl)c1ccc(C/N=C\c2cccc(/C=N\O)c2)cc1: 3.0
C[P@](CCl)c1ccc(C/N=C/c2cccc(/C=N\O)c2)cc1: 2.3
C[P@](CCl)c1ccc(C/N=C/c2cccc(/C=N/O)c2)cc1: 0.0

C9H15ClOS2 (±0.2 kcal/mol):

CS[C@]1(O)CC[C@H]2C[C@@H](Cl)C[C@H]2S1: 1.2
CS[C@]1(O)CC[C@@H]2C[C@H](Cl)C[C@H]2S1: 0.3
CS[C@]1(O)CC[C@H]2C[C@H](Cl)C[C@@H]2S1: 0.2
CS[C@]1(O)CC[C@H]2C[C@@H](Cl)C[C@@H]2S1: 0.0

C7H14BNO3 (±0.5 kcal/mol):

CC(=O)CCN(C)/C=C/B(O)O: 14.4
OB(O)[C@]12CCCN[C@H]1COC2: 11.0
CC(C)(C)[C@H]1C(=O)N[C@@H]1B(O)O: 0.0

C10H6O4 (±0.6 kcal/mol):

O=C(C(=O)c1ccco1)c1ccco1: 46.1
O=Cc1ccc2cc(C(=O)O)oc2c1: 2.9
O=Cc1cc2ccc(C(=O)O)cc2o1: 1.8
O=C(O)c1cc(=O)c2ccccc2o1: 0.0

C5H6BClN4O4 (±0.2 kcal/mol):

COc1c(Cl)nnnc1/C=N\OB(O)O: 0.8
COc1c(Cl)nnnc1/C=N/OB(O)O: 0.0

C16H23BN2O3 (±0.3 kcal/mol):

OB(O)N1C[C@H](/C=N/c2ccccc2)CC[C@@H]2CCCO[C@@H]21: 9.1
OB(O)N1C[C@H](/C=N\c2ccccc2)CC[C@H]2CCCO[C@H]21: 6.3
OB(O)N1C[C@H](/C=N/c2ccccc2)CC[C@H]2CCCO[C@H]21: 1.0
OB(O)N1C[C@H](/C=N/c2ccccc2)CC[C@@H]2CCCO[C@H]21: 0.0

C13H17N3OS2 (±0.3 kcal/mol):

O=C(Nc1cccs1)[C@]12CCCN[C@]13NCC[C@H]3S2: 21.4
O=C(Nc1cccs1)[C@]12CCCN[C@@]13NCC[C@H]3S2: 10.8
O=C(Nc1cccs1)[C@]12CCCN[C@]13NCC[C@@H]3S2: 0.0

C11H20O (±0.2 kcal/mol):

C=C(CC)CO/C=C\C(C)(C)C: 1.8
C=C(CC)CO/C=C/C(C)(C)C: 0.0